Electron affinities of radicals (computed, gas phase, 298.15 K, ±3 kJ/mol):

| radical | anion | electron affinity (kJ/mol) |
| --- | --- | --- |
| C=CC[N]C(=O)c1cccc(S(C)(=O)=O)c1 | C=CC[N-]C(=O)c1cccc(S(C)(=O)=O)c1 | 329 |
| [CH2]S(=O)(=O)c1cccc(C(=O)NCC=C)c1 | C=CCNC(=O)c1cccc(S([CH2-])(=O)=O)c1 | 250 |